Bonds broken and formed (calculated, isolated molecules, 298.15 K, bond dissociation enthalpies in kJ/mol, ±1.9 kJ/mol)

C=CCNCCC + hydrogen fluoride (F) -> CCF + C=CCNC; broken C-C in C=CCNCCC 340.0, F-H in hydrogen fluoride (F) 570.3; formed C-F in CCF 473.2, C-H in C=CCNC 387.7; ΔH 910.3 - 860.9 = 49.4 kJ/mol

C=CCNCCl + chlorine (ClCl) -> ClCNCCl + vinyl chloride (C=CCl); broken C-C in C=CCNCCl 397.7, Cl-Cl in chlorine (ClCl) 242.0; formed C-Cl in ClCNCCl 327.9, C-Cl in vinyl chloride (C=CCl) 396.0; ΔH 639.7 - 723.9 = -84.2 kJ/mol

C=CCNCF + chlorine (ClCl) -> C=CCNC(F)Cl + hydrogen chloride (Cl); broken C-H in C=CCNCF 416.5, Cl-Cl in chlorine (ClCl) 242.0; formed C-Cl in C=CCNC(F)Cl 353.8, H-Cl in hydrogen chloride (Cl) 431.1; ΔH 658.5 - 784.9 = -126.4 kJ/mol

C=CCNCN(C)C + hydrogen bromide (Br) -> C=CCNCBr + dimethylamine (CNC); broken C-N in C=CCNCN(C)C 312.6, Br-H in hydrogen bromide (Br) 364.7; formed C-Br in C=CCNCBr 289.6, N-H in dimethylamine (CNC) 392.6; ΔH 677.3 - 682.2 = -4.9 kJ/mol